# Computed conformers of Cc1c[nH]nc1[C@H](C(=O)[C@H]1CCC[C@H](C=O)O1)C(F)F (gas phase, atoms numbered as in the SMILES, hydrogens last, ±0.004 eV)

conformer: shape | relative energy (eV)
- 1: N5-C6-C7-C8 -111°; C6-C7-C8-O9 -97°; C7-C8-C10-C11 -98°; C13-C14-C15-O16 -121°; C6-C7-C18-F19 -53°; C8 on C10 equatorial; C15 on C14 axial | 0.000
- 2: N5-C6-C7-C8 34°; C6-C7-C8-O9 -119°; C7-C8-C10-C11 -119°; C13-C14-C15-O16 -124°; C6-C7-C18-F19 48°; C8 on C10 equatorial; C15 on C14 axial | 0.000
- 3: N5-C6-C7-C8 -112°; C6-C7-C8-O9 -94°; C7-C8-C10-C11 -147°; C13-C14-C15-O16 73°; C6-C7-C18-F19 -55° | 0.001
- 4: N5-C6-C7-C8 -109°; C6-C7-C8-O9 -98°; C7-C8-C10-C11 85°; C13-C14-C15-O16 -124°; C6-C7-C18-F19 -54°; C8 on C10 equatorial; C15 on C14 axial | 0.047
- 5: N5-C6-C7-C8 -122°; C6-C7-C8-O9 -124°; C7-C8-C10-C11 64°; C13-C14-C15-O16 -124°; C6-C7-C18-F19 -162°; C8 on C10 equatorial; C15 on C14 axial | 0.078